# Conformers, calculated (isolated molecules, atoms numbered as in the SMILES, hydrogens last, machine-learned potential, ±0.004 eV)

## CCOc1c(OC)nc2nc[nH]c2c1NS(=O)(=O)c1cn[nH]n1

| conformer | shape | relative energy (eV) |
| --- | --- | --- |
| 1 | C1-C2-O3-C4 174°; C2-O3-C4-C5 72°; C4-C5-O6-C7 179°; C13-C14-N15-S16 -57°; C14-N15-S16-O17 -167°; hydrogen bond N12-H···O18 2.05 Å | 0.000 |
| 2 | C1-C2-O3-C4 177°; C2-O3-C4-C5 71°; C4-C5-O6-C7 179°; C13-C14-N15-S16 47°; C14-N15-S16-O17 165°; hydrogen bond N12-H···O18 1.99 Å | 0.018 |
| 3 | C1-C2-O3-C4 179°; C2-O3-C4-C5 -72°; C4-C5-O6-C7 -179°; C13-C14-N15-S16 -48°; C14-N15-S16-O17 -165°; hydrogen bond N12-H···O18 1.99 Å | 0.028 |

## O=C(/C=C\[C@@H]1CO1)OCCc1ccccc1

| conformer | shape | relative energy (eV) |
| --- | --- | --- |
| 1 | O1-C2-C3-C4 6°; C3-C4-C5-C6 -142°; O1-C2-O8-C9 0°; C2-O8-C9-C10 -83°; O8-C9-C10-C11 180° | 0.000 |
| 2 | O1-C2-C3-C4 -157°; C3-C4-C5-C6 -140°; O1-C2-O8-C9 8°; C2-O8-C9-C10 72°; O8-C9-C10-C11 44° | 0.006 |
| 3 | O1-C2-C3-C4 6°; C3-C4-C5-C6 -139°; O1-C2-O8-C9 2°; C2-O8-C9-C10 78°; O8-C9-C10-C11 57° | 0.017 |
| 4 | O1-C2-C3-C4 -15°; C3-C4-C5-C6 -133°; O1-C2-O8-C9 9°; C2-O8-C9-C10 98°; O8-C9-C10-C11 -62° | 0.023 |
| 5 | O1-C2-C3-C4 5°; C3-C4-C5-C6 -140°; O1-C2-O8-C9 1°; C2-O8-C9-C10 170°; O8-C9-C10-C11 -65° | 0.024 |

## CCOc1cc(N)ccc1/C=N/c1nn[nH]n1

| conformer | shape | relative energy (eV) |
| --- | --- | --- |
| 1 | C1-C2-O3-C4 180°; C2-O3-C4-C5 0°; C5-C6-N7-H24 -159°; C9-C10-C11-N12 0°; C11-N12-C13-N14 7° | 0.000 |
| 2 | C1-C2-O3-C4 -180°; C2-O3-C4-C5 0°; C5-C6-N7-H24 160°; C9-C10-C11-N12 1°; C11-N12-C13-N14 -157° | 0.047 |
| 3 | C1-C2-O3-C4 -78°; C2-O3-C4-C5 -4°; C5-C6-N7-H24 -159°; C9-C10-C11-N12 2°; C11-N12-C13-N14 13° | 0.056 |

## C(=N/c1ccccc1)/c1cnccn1

| conformer | shape | relative energy (eV) |
| --- | --- | --- |
| 1 | C1-N2-C3-C4 -117°; N2-C1-C9-C10 28° | 0.000 |
| 2 | C1-N2-C3-C4 -93°; N2-C1-C9-C10 -180° | 0.109 |

## O=C(Cc1ccncc1)[C@@H]1CO1

| conformer | shape | relative energy (eV) |
| --- | --- | --- |
| 1 | O1-C2-C3-C4 103°; C2-C3-C4-C5 117°; O1-C2-C10-C11 -118° | 0.000 |
| 2 | O1-C2-C3-C4 -90°; C2-C3-C4-C5 75°; O1-C2-C10-C11 -124° | 0.008 |
| 3 | O1-C2-C3-C4 5°; C2-C3-C4-C5 -102°; O1-C2-C10-C11 -124° | 0.048 |
| 4 | O1-C2-C3-C4 -117°; C2-C3-C4-C5 63°; O1-C2-C10-C11 39° | 0.101 |

## C=C(/C=C\CC(=O)O)S(C)(=O)=O

| conformer | shape | relative energy (eV) |
| --- | --- | --- |
| 1 | C1-C2-C3-C4 62°; C3-C4-C5-C6 110°; C4-C5-C6-O7 -23°; C5-C6-O8-H19 177°; C1-C2-S9-C10 -114° | 0.000 |
| 2 | C1-C2-C3-C4 -51°; C3-C4-C5-C6 100°; C4-C5-C6-O7 -36°; C5-C6-O8-H19 177°; C1-C2-S9-C10 114° | 0.004 |
| 3 | C1-C2-C3-C4 62°; C3-C4-C5-C6 110°; C4-C5-C6-O7 -95°; C5-C6-O8-H19 -177°; C1-C2-S9-C10 -113° | 0.009 |
| 4 | C1-C2-C3-C4 -43°; C3-C4-C5-C6 103°; C4-C5-C6-O7 -96°; C5-C6-O8-H19 -177°; C1-C2-S9-C10 -106° | 0.034 |